# Electron affinities of radicals, calculated (gas phase, 298.15 K, machine-learned potential, ±0.5 kcal/mol)

radical: anion; electron affinity (kcal/mol)
Cc1cnccc1[S]: Cc1cnccc1[S-]; 66.1
Fc1cnccc1[S]: Fc1cnccc1[S-]; 69.6